Conformers (computed, isolated molecules, atoms numbered as in the SMILES, hydrogens last, from a machine-learned potential, ±0.4 kJ/mol)

**CC(=O)N[C@H](C=O)CC(N)=O**

conformer	shape	relative energy (kJ/mol)
1	C1-C2-N4-C5 -177°; C2-N4-C5-C6 -82°; N4-C5-C6-O7 -140°; N4-C5-C8-C9 55°; C5-C8-C9-N10 109°; hydrogen bond N4-H···O11 2.08 Å	0.0
2	C1-C2-N4-C5 -179°; C2-N4-C5-C6 -98°; N4-C5-C6-O7 -139°; N4-C5-C8-C9 62°; C5-C8-C9-N10 139°; hydrogen bond N4-H···O11 2.07 Å	0.5
3	C1-C2-N4-C5 176°; C2-N4-C5-C6 -168°; N4-C5-C6-O7 1°; N4-C5-C8-C9 -136°; C5-C8-C9-N10 77°; hydrogen bond N10-H···O3 2.07 Å	0.9
4	C1-C2-N4-C5 -180°; C2-N4-C5-C6 174°; N4-C5-C6-O7 10°; N4-C5-C8-C9 51°; C5-C8-C9-N10 -111°	1.0
5	C1-C2-N4-C5 177°; C2-N4-C5-C6 175°; N4-C5-C6-O7 10°; N4-C5-C8-C9 51°; C5-C8-C9-N10 -111°	1.2

**CN(C)c1c[nH]c2cc(-c3ccccc3)ccc12**

conformer	shape	relative energy (kJ/mol)
1	C1-N2-C4-C5 -118°; C8-C9-C10-C11 -141°	0.0
2	C1-N2-C4-C5 119°; C8-C9-C10-C11 39°	0.0
3	C1-N2-C4-C5 -118°; C8-C9-C10-C11 -39°	8.3

**C=CC[C@H](Br)CCS**

conformer	shape	relative energy (kJ/mol)
1	C1-C2-C3-C4 125°; C2-C3-C4-Br5 -63°; C3-C4-C6-C7 180°; C4-C6-C7-S8 57°; C6-C7-S8-H19 -80°	0.0
2	C1-C2-C3-C4 -114°; C2-C3-C4-Br5 -62°; C3-C4-C6-C7 -174°; C4-C6-C7-S8 61°; C6-C7-S8-H19 67°	0.7
3	C1-C2-C3-C4 -112°; C2-C3-C4-Br5 69°; C3-C4-C6-C7 -177°; C4-C6-C7-S8 57°; C6-C7-S8-H19 -81°	2.5
4	C1-C2-C3-C4 -114°; C2-C3-C4-Br5 -64°; C3-C4-C6-C7 -174°; C4-C6-C7-S8 175°; C6-C7-S8-H19 69°	3.1
5	C1-C2-C3-C4 12°; C2-C3-C4-Br5 -166°; C3-C4-C6-C7 -170°; C4-C6-C7-S8 64°; C6-C7-S8-H19 68°	3.2

**CC(=O)NCC(=O)/N=C/c1ccc(Cl)cc1**

conformer	shape	relative energy (kJ/mol)
1	C1-C2-N4-C5 -179°; C2-N4-C5-C6 176°; N4-C5-C6-O7 4°; C5-C6-N8-C9 144°; N8-C9-C10-C11 0°	0.0
2	C1-C2-N4-C5 -171°; C2-N4-C5-C6 57°; N4-C5-C6-O7 38°; C5-C6-N8-C9 113°; N8-C9-C10-C11 0°	1.6
3	C1-C2-N4-C5 -174°; C2-N4-C5-C6 59°; N4-C5-C6-O7 -158°; C5-C6-N8-C9 -118°; N8-C9-C10-C11 -175°	2.2
4	C1-C2-N4-C5 169°; C2-N4-C5-C6 -68°; N4-C5-C6-O7 -18°; C5-C6-N8-C9 -132°; N8-C9-C10-C11 -180°	2.3
5	C1-C2-N4-C5 179°; C2-N4-C5-C6 -178°; N4-C5-C6-O7 0°; C5-C6-N8-C9 -180°; N8-C9-C10-C11 0°	2.4